# Proton affinities of CP(CCl)N(C(=O)O)N(C(=O)O)c1nsc(C(F)(F)F)n1, calculated (isolated molecules, 298.15 K, ±0.7 kcal/mol)

ion formed: atom, proton affinity (kcal/mol)
C[PH+](CCl)N(C(=O)O)N(C(=O)O)c1nsc(C(F)(F)F)n1: P, 215.3
CP(CCl)N(C(=O)O)N(C(=O)O)c1nc(C(F)(F)F)s[nH+]1: N, 211.0
CP(CCl)N(C(=O)O)N(C(O)=[OH+])c1nsc(C(F)(F)F)n1: O, 209.7
CP(CCl)N(C(=O)O)N(C(=O)O)c1nsc(C(F)(F)F)[nH+]1: N, 208.1
CP(CCl)N(C(O)=[OH+])N(C(=O)O)c1nsc(C(F)(F)F)n1: O, 202.7